**Calculated conformers (isolated molecules, atoms numbered as in the SMILES, hydrogens last, ±0.1 kcal/mol)**

**Cc1ccc(/C=C\[C@H](O)[Si](C)(C)C)cc1**

| conformer | shape | relative energy (kcal/mol) |
| --- | --- | --- |
| 1 | C4-C5-C6-C7 53°; C6-C7-C8-O9 -144°; C7-C8-O9-H24 57°; C7-C8-Si10-C11 57° | 0.00 |
| 2 | C4-C5-C6-C7 -126°; C6-C7-C8-O9 -143°; C7-C8-O9-H24 57°; C7-C8-Si10-C11 178° | 0.01 |
| 3 | C4-C5-C6-C7 -128°; C6-C7-C8-O9 -140°; C7-C8-O9-H24 56°; C7-C8-Si10-C11 59° | 0.02 |
| 4 | C4-C5-C6-C7 -131°; C6-C7-C8-O9 -145°; C7-C8-O9-H24 -172°; C7-C8-Si10-C11 171° | 1.17 |
| 5 | C4-C5-C6-C7 -141°; C6-C7-C8-O9 11°; C7-C8-O9-H24 39°; C7-C8-Si10-C11 -54° | 1.38 |

**c1ccc(CCn2cnnn2)nc1**

| conformer | shape | relative energy (kcal/mol) |
| --- | --- | --- |
| 1 | C3-C4-C5-C6 117°; C4-C5-C6-N7 -58°; C5-C6-N7-C8 103° | 0.00 |
| 2 | C3-C4-C5-C6 -123°; C4-C5-C6-N7 60°; C5-C6-N7-C8 -97° | 0.01 |
| 3 | C3-C4-C5-C6 121°; C4-C5-C6-N7 177°; C5-C6-N7-C8 -101° | 1.76 |
| 4 | C3-C4-C5-C6 140°; C4-C5-C6-N7 -179°; C5-C6-N7-C8 102° | 2.68 |

**C#CCNC(=O)NCC(C)(C)C**

| conformer | shape | relative energy (kcal/mol) |
| --- | --- | --- |
| 1 | C2-C3-N4-C5 86°; C3-N4-C5-O6 17°; N4-C5-N7-C8 -173°; C5-N7-C8-C9 -106°; N7-C8-C9-C10 179° | 0.00 |
| 2 | C2-C3-N4-C5 -86°; C3-N4-C5-O6 -16°; N4-C5-N7-C8 171°; C5-N7-C8-C9 -96°; N7-C8-C9-C10 180° | 0.00 |
| 3 | C2-C3-N4-C5 -177°; C3-N4-C5-O6 -11°; N4-C5-N7-C8 171°; C5-N7-C8-C9 -95°; N7-C8-C9-C10 60° | 0.05 |
| 4 | C2-C3-N4-C5 -79°; C3-N4-C5-O6 -157°; N4-C5-N7-C8 171°; C5-N7-C8-C9 -96°; N7-C8-C9-C10 179° | 0.32 |